Molecules relaxed and distorted, calculated positions (Å). Atoms in the order of the SMILES, hydrogens last

## CC/C(CC#N)=N/C

12.3 kcal/mol higher:
atom x y z
C1 0.301 -2.165 1.219
C2 0.493 -1.460 -0.110
C3 0.203 0.014 -0.074
C4 0.289 0.719 -1.427
C5 -1.034 0.837 -2.040
N6 -2.091 0.919 -2.502
N7 -0.096 0.591 1.014
C8 -0.400 2.015 0.998
H9 0.516 -3.227 1.116
H10 0.956 -1.745 1.979
H11 -0.721 -2.049 1.570
H12 1.516 -1.592 -0.475
H13 -0.150 -1.903 -0.879
H14 0.795 1.918 -1.295
H15 0.929 0.153 -2.101
H16 -1.106 2.288 0.212
H17 -0.831 2.289 1.956
H18 0.513 2.600 0.864

Relaxed:
atom x y z
C1 0.301 -2.165 1.219
C2 0.493 -1.460 -0.110
C3 0.203 0.014 -0.074
C4 0.289 0.719 -1.427
C5 -1.034 0.837 -2.040
N6 -2.091 0.919 -2.502
N7 -0.096 0.591 1.014
C8 -0.400 2.015 0.998
H9 0.516 -3.227 1.116
H10 0.956 -1.745 1.979
H11 -0.721 -2.049 1.570
H12 1.516 -1.592 -0.475
H13 -0.150 -1.903 -0.879
H14 0.711 1.717 -1.318
H15 0.929 0.153 -2.101
H16 -1.106 2.288 0.212
H17 -0.831 2.289 1.956
H18 0.513 2.600 0.864

## C=C[C@H](CC)OC(=O)CB(O)O

Relaxed:
atom x y z
C1 -2.705 0.135 1.334
C2 -2.156 0.206 0.123
C3 -0.914 0.984 -0.167
C4 -1.068 1.926 -1.344
C5 0.174 2.767 -1.596
O6 0.143 0.051 -0.533
C7 0.831 -0.492 0.476
O8 0.660 -0.196 1.640
C9 1.833 -1.503 0.011
B10 1.888 -2.802 0.941
O11 2.354 -3.992 0.468
O12 1.515 -2.758 2.235
H13 -2.250 0.631 2.180
H14 -3.611 -0.428 1.509
H15 -2.604 -0.312 -0.718
H16 -0.593 1.521 0.724
H17 -1.318 1.338 -2.229
H18 -1.926 2.568 -1.135
H19 1.032 2.136 -1.818
H20 0.416 3.371 -0.721
H21 0.021 3.441 -2.436
H22 1.678 -1.726 -1.043
H23 2.815 -1.027 0.098
H24 2.587 -3.969 -0.458
H25 1.197 -1.873 2.460

89.0 kcal/mol higher:
atom x y z
C1 -2.681 0.118 1.341
C2 -2.082 0.187 0.126
C3 -0.890 1.033 -0.197
C4 -1.058 1.939 -1.393
C5 0.266 2.723 -1.401
O6 0.168 -0.056 -0.634
C7 0.828 -0.529 0.433
O8 0.621 -0.169 1.639
C9 1.892 -1.551 0.031
B10 1.734 -2.710 0.932
O11 2.397 -3.840 0.445
O12 1.503 -2.749 2.280
H13 -2.395 0.609 2.270
H14 -3.535 -0.541 1.603
H15 -2.512 -0.269 -0.650
H16 -0.610 1.562 0.725
H17 -1.409 1.326 -2.228
H18 -1.762 2.494 -1.140
H19 1.015 2.102 -1.793
H20 0.479 3.450 -0.745
H21 0.024 3.587 -2.486
H22 1.707 -1.708 -1.052
H23 2.922 -0.920 0.164
H24 2.572 -3.990 -0.471
H25 1.254 -1.845 2.492

## C=C/C=C(\CF)C(=O)C=C

Relaxed:
atom x y z
C1 0.674 -0.425 -3.250
C2 -0.100 -0.748 -2.205
C3 0.161 -0.200 -0.886
C4 -0.541 -0.390 0.250
C5 -1.766 -1.248 0.398
F6 -1.771 -2.305 -0.500
C7 -0.218 0.370 1.484
O8 -1.051 0.425 2.376
C9 1.097 1.055 1.628
C10 1.292 1.925 2.618
H11 0.480 -0.820 -4.236
H12 1.518 0.243 -3.136
H13 -0.935 -1.417 -2.332
H14 1.011 0.471 -0.842
H15 -1.807 -1.660 1.403
H16 -2.672 -0.664 0.233
H17 1.893 0.820 0.936
H18 0.490 2.146 3.308
H19 2.242 2.420 2.753

6.8 kcal/mol higher:
atom x y z
C1 0.647 -0.407 -3.228
C2 -0.100 -0.726 -2.232
C3 0.155 -0.159 -0.918
C4 -0.507 -0.398 0.226
C5 -1.756 -1.264 0.381
F6 -1.763 -2.313 -0.535
C7 -0.249 0.377 1.495
O8 -1.052 0.460 2.410
C9 1.093 1.078 1.590
C10 1.283 1.940 2.620
H11 0.506 -0.849 -4.228
H12 1.506 0.215 -3.123
H13 -0.942 -1.390 -2.361
H14 0.988 0.508 -0.835
H15 -1.785 -1.676 1.400
H16 -2.701 -0.648 0.211
H17 1.884 0.787 0.954
H18 0.485 2.137 3.292
H19 2.254 2.437 2.771

## CP(C)c1cc(-c2ccc(F)cc2)[nH]n1

Relaxed:
atom x y z
C1 1.012 -2.197 3.551
P2 1.001 -2.789 1.812
C3 2.813 -2.894 1.534
C4 0.668 -1.209 0.966
C5 -0.342 -0.959 0.013
C6 -0.208 0.373 -0.329
C7 -0.956 1.226 -1.252
C8 -1.552 0.670 -2.387
C9 -2.271 1.461 -3.273
C10 -2.379 2.816 -3.014
F11 -3.067 3.587 -3.869
C12 -1.802 3.403 -1.902
C13 -1.095 2.596 -1.020
N14 0.833 0.830 0.411
N15 1.387 -0.106 1.197
H16 -0.001 -1.933 3.852
H17 1.659 -1.329 3.668
H18 1.360 -3.003 4.195
H19 3.212 -3.720 2.124
H20 3.312 -1.968 1.818
H21 3.009 -3.100 0.483
H22 -1.080 -1.653 -0.350
H23 -1.438 -0.386 -2.583
H24 -2.734 1.045 -4.156
H25 -1.920 4.462 -1.732
H26 -0.673 3.040 -0.127
H27 1.251 1.742 0.369

7.5 kcal/mol higher:
atom x y z
C1 1.011 -2.200 3.522
P2 1.012 -2.790 1.800
C3 2.824 -2.874 1.531
C4 0.632 -1.207 0.926
C5 -0.358 -0.954 0.009
C6 -0.192 0.384 -0.329
C7 -0.967 1.206 -1.247
C8 -1.539 0.653 -2.351
C9 -2.258 1.439 -3.255
C10 -2.380 2.799 -3.007
F11 -3.076 3.604 -3.859
C12 -1.824 3.392 -1.902
C13 -1.068 2.601 -1.003
N14 0.830 0.832 0.434
N15 1.384 -0.098 1.193
H16 -0.006 -1.903 3.875
H17 1.674 -1.362 3.668
H18 1.346 -3.015 4.198
H19 3.222 -3.744 2.126
H20 3.307 -1.925 1.838
H21 3.004 -3.113 0.457
H22 -1.078 -1.656 -0.346
H23 -1.454 -0.429 -2.586
H24 -2.717 1.055 -4.160
H25 -1.960 4.485 -1.759
H26 -0.682 3.032 -0.133
H27 1.258 1.751 0.376

## C[C@@H]1C=C[C@H](C(=O)O)C=C1

Relaxed:
atom x y z
C1 0.293 2.608 -0.077
C2 0.912 1.285 -0.541
C3 -0.011 0.574 -1.483
C4 -0.490 -0.652 -1.288
C5 -0.127 -1.496 -0.104
C6 -1.372 -1.954 0.632
O7 -2.502 -1.642 0.373
O8 -1.061 -2.794 1.643
C9 0.816 -0.802 0.842
C10 1.275 0.430 0.634
H11 0.081 3.255 -0.929
H12 0.970 3.139 0.592
H13 -0.640 2.422 0.453
H14 1.834 1.532 -1.081
H15 -0.319 1.125 -2.365
H16 -1.183 -1.082 -1.997
H17 0.353 -2.422 -0.443
H18 -1.898 -3.034 2.058
H19 1.117 -1.358 1.720
H20 1.954 0.865 1.358

14.9 kcal/mol higher:
atom x y z
C1 0.293 2.608 -0.077
C2 0.912 1.285 -0.541
C3 -0.011 0.574 -1.483
C4 -0.490 -0.652 -1.288
C5 -0.127 -1.496 -0.104
C6 -1.372 -1.954 0.632
O7 -2.502 -1.642 0.373
O8 -1.061 -2.794 1.643
C9 0.816 -0.802 0.842
C10 1.357 0.482 0.721
H11 0.081 3.255 -0.929
H12 0.970 3.139 0.592
H13 -0.640 2.422 0.453
H14 1.834 1.532 -1.081
H15 -0.319 1.125 -2.365
H16 -1.183 -1.082 -1.997
H17 0.353 -2.422 -0.443
H18 -1.898 -3.034 2.058
H19 1.117 -1.358 1.720
H20 1.954 0.865 1.358

## C[S@](=O)/C=N\CO

43.9 kcal/mol higher:
atom x y z
C1 -1.087 1.502 -0.818
S2 -1.038 0.818 0.846
O3 0.641 1.356 1.652
C4 -0.981 -0.937 0.323
N5 -0.020 -1.731 0.158
C6 1.389 -1.357 0.205
O7 1.711 -0.093 -0.287
H8 -0.164 1.232 -1.323
H9 -1.955 1.095 -1.335
H10 -1.183 2.579 -0.711
H11 -2.002 -1.317 0.254
H12 1.906 -2.080 -0.419
H13 1.710 -1.497 1.241
H14 1.460 0.553 0.397

Relaxed:
atom x y z
C1 -1.087 1.502 -0.818
S2 -1.038 0.818 0.846
O3 0.253 1.232 1.467
C4 -0.981 -0.937 0.323
N5 -0.020 -1.731 0.158
C6 1.389 -1.357 0.205
O7 1.711 -0.093 -0.287
H8 -0.164 1.232 -1.323
H9 -1.955 1.095 -1.335
H10 -1.183 2.579 -0.711
H11 -2.002 -1.317 0.254
H12 1.906 -2.080 -0.419
H13 1.710 -1.497 1.241
H14 1.460 0.553 0.397